## Calculated effects of one substituent (gas phase, 298.15 K, machine-learned potential, ±0.02 eV)

### Bond dissociation enthalpy

substituent	molecule	product	bond dissociation enthalpy (eV)
trifluoromethyl	CC(CCC(F)(F)F)C(=O)N=[N+]=[N-]	C[C](CCC(F)(F)F)C(=O)N=[N+]=[N-] + [H]	3.890
tert-butyl	CC(CCC(C)(C)C)C(=O)N=[N+]=[N-]	C[C](CCC(C)(C)C)C(=O)N=[N+]=[N-] + [H]	3.846
H	CCC(C)C(=O)N=[N+]=[N-]	CC[C](C)C(=O)N=[N+]=[N-] + [H]	3.865
vinyl	C=CCCC(C)C(=O)N=[N+]=[N-]	C=CCC[C](C)C(=O)N=[N+]=[N-] + [H]	3.860
cyclopropyl	CC(CCC1CC1)C(=O)N=[N+]=[N-]	C[C](CCC1CC1)C(=O)N=[N+]=[N-] + [H]	3.841
carbamoyl	CC(CCC(N)=O)C(=O)N=[N+]=[N-]	C[C](CCC(N)=O)C(=O)N=[N+]=[N-] + [H]	3.926
aminomethyl	CC(CCCN)C(=O)N=[N+]=[N-]	C[C](CCCN)C(=O)N=[N+]=[N-] + [H]	3.777
hydroxymethyl	CC(CCCO)C(=O)N=[N+]=[N-]	C[C](CCCO)C(=O)N=[N+]=[N-] + [H]	3.825

substituent	molecule	product	bond dissociation enthalpy (eV)
methoxy	COCOC(=O)C(N)C(F)(F)F	CO[CH]OC(=O)C(N)C(F)(F)F + [H]	4.267
tert-butyl	CC(C)(C)COC(=O)C(N)C(F)(F)F	CC(C)(C)[CH]OC(=O)C(N)C(F)(F)F + [H]	4.311
mercapto	NC(C(=O)OCS)C(F)(F)F	NC(C(=O)O[CH]S)C(F)(F)F + [H]	4.220
hydroxymethyl	NC(C(=O)OCCO)C(F)(F)F	NC(C(=O)O[CH]CO)C(F)(F)F + [H]	4.331
methyl	CCOC(=O)C(N)C(F)(F)F	C[CH]OC(=O)C(N)C(F)(F)F + [H]	4.268
isopropyl	CC(C)COC(=O)C(N)C(F)(F)F	CC(C)[CH]OC(=O)C(N)C(F)(F)F + [H]	4.297
trifluoromethyl	NC(C(=O)OCC(F)(F)F)C(F)(F)F	NC(C(=O)O[CH]C(F)(F)F)C(F)(F)F + [H]	4.372
methoxycarbonyl	COC(=O)COC(=O)C(N)C(F)(F)F	COC(=O)[CH]OC(=O)C(N)C(F)(F)F + [H]	4.091
H	COC(=O)C(N)C(F)(F)F	[CH2]OC(=O)C(N)C(F)(F)F + [H]	4.344
amino	NCOC(=O)C(N)C(F)(F)F	N[CH]OC(=O)C(N)C(F)(F)F + [H]	4.223
methylthio	CSCOC(=O)C(N)C(F)(F)F	CS[CH]OC(=O)C(N)C(F)(F)F + [H]	4.137
phenyl	NC(C(=O)OCc1ccccc1)C(F)(F)F	NC(C(=O)O[CH]c1ccccc1)C(F)(F)F + [H]	3.815

### Proton affinity

substituent	molecule	product	proton affinity (eV)
hydroxy	Nc1ccnc(O)n1	Nc1ccnc(O)[nH+]1	9.505
acetyl	CC(=O)c1nccc(N)n1	CC(=O)c1nccc(N)[nH+]1	9.731
hydroxymethyl	Nc1ccnc(CO)n1	Nc1ccnc(CO)[nH+]1	9.717
carboxy	Nc1ccnc(C(=O)O)n1	Nc1ccnc(C(=O)O)[nH+]1	9.420
methoxy	COc1nccc(N)n1	COc1nccc(N)[nH+]1	9.715
ethyl	CCc1nccc(N)n1	CCc1nccc(N)[nH+]1	9.693
benzyl	Nc1ccnc(Cc2ccccc2)n1	Nc1ccnc(Cc2ccccc2)[nH+]1	9.884
fluoro	Nc1ccnc(F)n1	Nc1ccnc(F)[nH+]1	9.063
formyl	Nc1ccnc(C=O)n1	Nc1ccnc(C=O)[nH+]1	9.498
carbamoyl	NC(=O)c1nccc(N)n1	NC(=O)c1nccc(N)[nH+]1	9.789
H	Nc1ccncn1	Nc1ccnc[nH+]1	9.441
bromo	Nc1ccnc(Br)n1	Nc1ccnc(Br)[nH+]1	9.282